## Proton affinities (calculated, gas phase, 298.15 K, ±2 kJ/mol)

### CSc1nc(C(C)C)co1

ion formed: atom, proton affinity (kJ/mol)
CSc1[nH+]c(C(C)C)co1: N, 931
C[SH+]c1nc(C(C)C)co1: S, 791

### CC(=O)C=CC[SiH3]

CC(=[OH+])C=CC[SiH3]: O, 874

### COC(=O)c1cnc2c(P(C)C)noc2c1

COC(=O)c1cnc2c([PH+](C)C)noc2c1: P, 926
COC(=O)c1c[nH+]c2c(P(C)C)noc2c1: N, 909
COC(=O)c1cnc2c(P(C)C)[nH+]oc2c1: N, 880
COC(=[OH+])c1cnc2c(P(C)C)noc2c1: O, 819